**Computed acidities (isolated molecules, 298.15 K, from a machine-learned potential, ±0.5 kcal/mol)**

OB(O)OCc1ccncc1:

ion formed          atom  deprotonation enthalpy (kcal/mol)
[O-]B(O)OCc1ccncc1  O     349.4

OCCOB(O)O:

ion formed    atom  deprotonation enthalpy (kcal/mol)
[O-]B(O)OCCO  O     345.9

OCOB(O)O:

ion formed   atom  deprotonation enthalpy (kcal/mol)
[O-]B(O)OCO  O     345.6
[O-]COB(O)O  O     348.2

C#CCC(=N)OCC(N)=O:

ion formed             atom  deprotonation enthalpy (kcal/mol)
C#CCC(=N)OCC([NH-])=O  N     354.3
[C-]#CCC(=N)OCC(N)=O   C     364.6
C#CCC(=N)O[CH-]C(N)=O  C     367.0

C#CCC(=N)OCCO:

ion formed        atom  deprotonation enthalpy (kcal/mol)
[C-]#CCC(=N)OCCO  C     366.9
C#CCC(=N)OCC[O-]  O     367.4

C#CCC(=N)OC[N+](=O)[O-]:

ion formed                   atom  deprotonation enthalpy (kcal/mol)
C#CCC(=N)O[CH-][N+](=O)[O-]  C     351.1
[C-]#CCC(=N)OC[N+](=O)[O-]   C     365.5

C#CCCC(=N)OCN:

ion formed        atom  deprotonation enthalpy (kcal/mol)
[C-]#CCCC(=N)OCN  C     367.9

C#CCCOC(=N)CC#CC:

ion formed           atom  deprotonation enthalpy (kcal/mol)
[C-]#CCCOC(=N)CC#CC  C     377.8

C#CCCOC(=N)CC(=C)C:

ion formed             atom  deprotonation enthalpy (kcal/mol)
[C-]#CCCOC(=N)CC(=C)C  C     376.2

C#CCCOC(=N)CNC(C)=O:

ion formed                atom  deprotonation enthalpy (kcal/mol)
C#CCCOC(=N)C[N-]C(C)=O    N     348.0
[C-]#CCCOC(=N)CNC(C)=O    C     361.8
C#CCCOC(=N)CNC([CH2-])=O  C     368.0

C#CCCOC(=N)Cc1ccco1:

ion formed              atom  deprotonation enthalpy (kcal/mol)
[C-]#CCCOC(=N)Cc1ccco1  C     375.8

C#CCCOC(C)=N:

ion formed       atom  deprotonation enthalpy (kcal/mol)
[C-]#CCCOC(C)=N  C     375.7